## Conformers (calculated, isolated molecules, atoms numbered as in the SMILES, hydrogens last, machine-learned potential, ±0.4 kJ/mol)

### C=C[C@@H](O/C=C\CN)c1ccncc1

conformer,shape,ΔE (kJ/mol)
1,C1-C2-C3-O4 0°; C2-C3-O4-C5 -169°; C3-O4-C5-C6 -135°; C5-C6-C7-N8 112°; C6-C7-N8-H23 64°,0.0
2,C1-C2-C3-O4 125°; C2-C3-O4-C5 -167°; C3-O4-C5-C6 -140°; C5-C6-C7-N8 113°; C6-C7-N8-H23 66°,1.6
3,C1-C2-C3-O4 125°; C2-C3-O4-C5 -169°; C3-O4-C5-C6 -172°; C5-C6-C7-N8 -124°; C6-C7-N8-H23 -179°,2.7
4,C1-C2-C3-O4 124°; C2-C3-O4-C5 -169°; C3-O4-C5-C6 -179°; C5-C6-C7-N8 -118°; C6-C7-N8-H23 -61°,2.8
5,C1-C2-C3-O4 125°; C2-C3-O4-C5 -169°; C3-O4-C5-C6 169°; C5-C6-C7-N8 -130°; C6-C7-N8-H23 -177°,3.0

### C=C[C@@H](O/C=C/CO)C(=O)O

conformer,shape,ΔE (kJ/mol)
1,C1-C2-C3-O4 132°; C2-C3-O4-C5 -173°; C3-O4-C5-C6 3°; C5-C6-C7-O8 115°; C6-C7-O8-H20 -52°,0.0
2,C1-C2-C3-O4 -118°; C2-C3-O4-C5 -169°; C3-O4-C5-C6 2°; C5-C6-C7-O8 116°; C6-C7-O8-H20 -51°,4.2
3,C1-C2-C3-O4 0°; C2-C3-O4-C5 -170°; C3-O4-C5-C6 -1°; C5-C6-C7-O8 10°; C6-C7-O8-H20 66°,6.3
4,C1-C2-C3-O4 1°; C2-C3-O4-C5 -86°; C3-O4-C5-C6 11°; C5-C6-C7-O8 116°; C6-C7-O8-H20 169°,6.7
5,C1-C2-C3-O4 2°; C2-C3-O4-C5 -86°; C3-O4-C5-C6 10°; C5-C6-C7-O8 -11°; C6-C7-O8-H20 -69°,7.2

### C=C[C@@H](O/C=C\CO)[N+](=O)[O-]

conformer,shape,ΔE (kJ/mol)
1,C1-C2-C3-O4 3°; C2-C3-O4-C5 -168°; C3-O4-C5-C6 -133°; C5-C6-C7-O8 111°; C6-C7-O8-H20 -68°; hydrogen bond O8-H···O10 2.28 Å,0.0
2,C1-C2-C3-O4 137°; C2-C3-O4-C5 -172°; C3-O4-C5-C6 -131°; C5-C6-C7-O8 110°; C6-C7-O8-H20 -68°; hydrogen bond O8-H···O11 2.26 Å,1.7
3,C1-C2-C3-O4 140°; C2-C3-O4-C5 -168°; C3-O4-C5-C6 -134°; C5-C6-C7-O8 -2°; C6-C7-O8-H20 51°; hydrogen bond O8-H···O11 2.08 Å,8.0
4,C1-C2-C3-O4 137°; C2-C3-O4-C5 -172°; C3-O4-C5-C6 -177°; C5-C6-C7-O8 -123°; C6-C7-O8-H20 60°,9.7

### C=C[C@@H](O/C=C/CO)c1ccco1

conformer,shape,ΔE (kJ/mol)
1,C1-C2-C3-O4 2°; C2-C3-O4-C5 -168°; C3-O4-C5-C6 1°; C5-C6-C7-O8 117°; C6-C7-O8-H22 -48°,0.0
2,C1-C2-C3-O4 121°; C2-C3-O4-C5 -163°; C3-O4-C5-C6 0°; C5-C6-C7-O8 -114°; C6-C7-O8-H22 52°,1.8
3,C1-C2-C3-O4 120°; C2-C3-O4-C5 -68°; C3-O4-C5-C6 178°; C5-C6-C7-O8 116°; C6-C7-O8-H22 -48°,5.8
4,C1-C2-C3-O4 120°; C2-C3-O4-C5 -70°; C3-O4-C5-C6 175°; C5-C6-C7-O8 -115°; C6-C7-O8-H22 48°,6.1
5,C1-C2-C3-O4 7°; C2-C3-O4-C5 73°; C3-O4-C5-C6 173°; C5-C6-C7-O8 114°; C6-C7-O8-H22 -49°,6.8

### C=C[C@@H](O/C=C\CO)c1ccco1

conformer,shape,ΔE (kJ/mol)
1,C1-C2-C3-O4 123°; C2-C3-O4-C5 -174°; C3-O4-C5-C6 -125°; C5-C6-C7-O8 116°; C6-C7-O8-H22 -59°,0.0
2,C1-C2-C3-O4 -136°; C2-C3-O4-C5 -172°; C3-O4-C5-C6 -132°; C5-C6-C7-O8 112°; C6-C7-O8-H22 -59°,0.5
3,C1-C2-C3-O4 123°; C2-C3-O4-C5 -173°; C3-O4-C5-C6 177°; C5-C6-C7-O8 -118°; C6-C7-O8-H22 56°,2.6
4,C1-C2-C3-O4 121°; C2-C3-O4-C5 -70°; C3-O4-C5-C6 170°; C5-C6-C7-O8 111°; C6-C7-O8-H22 -56°,3.0

### C=C[C@@H](O/C=C/CO)c1cccs1

conformer,shape,ΔE (kJ/mol)
1,C1-C2-C3-O4 -134°; C2-C3-O4-C5 -163°; C3-O4-C5-C6 -2°; C5-C6-C7-O8 -116°; C6-C7-O8-H22 52°,0.0
2,C1-C2-C3-O4 -9°; C2-C3-O4-C5 -81°; C3-O4-C5-C6 6°; C5-C6-C7-O8 -117°; C6-C7-O8-H22 50°,3.6
3,C1-C2-C3-O4 124°; C2-C3-O4-C5 -168°; C3-O4-C5-C6 0°; C5-C6-C7-O8 104°; C6-C7-O8-H22 45°,7.0
4,C1-C2-C3-O4 125°; C2-C3-O4-C5 -167°; C3-O4-C5-C6 0°; C5-C6-C7-O8 -12°; C6-C7-O8-H22 -63°,8.1
5,C1-C2-C3-O4 3°; C2-C3-O4-C5 -163°; C3-O4-C5-C6 -4°; C5-C6-C7-O8 -115°; C6-C7-O8-H22 -168°,9.0